Bonds broken and formed (calculated, isolated molecules, 298.15 K, bond dissociation enthalpies in kcal/mol, from a machine-learned potential, ±0.5 kcal/mol)

CSCC(C)NC(C)=O + chlorine (ClCl) -> CSCC(Cl)NC(C)=O + chloromethane (CCl)
Broken: C-C in CSCC(C)NC(C)=O 82.1, Cl-Cl in chlorine (ClCl) 57.8
Formed: C-Cl in CSCC(Cl)NC(C)=O 77.1, C-Cl in chloromethane (CCl) 83.6
ΔH = 139.9 - 160.7 = -20.8 kcal/mol